# Computed reaction thermochemistry (isolated molecules, 298.15 K, from a machine-learned potential, ±2 kJ/mol)

{"reaction": "N#CCC=CCC(=O)O → CC=CCC#N + carbon dioxide (O=C=O)", "type": "loss of carbon dioxide", "heat_of_reaction_kj_per_mol": -36, "gibbs_energy_of_reaction_kj_per_mol": -80}
{"reaction": "OCc1ccncn1 → O=Cc1ccncn1 + hydrogen ([H][H])", "type": "loss of hydrogen from the alcohol", "heat_of_reaction_kj_per_mol": 81, "gibbs_energy_of_reaction_kj_per_mol": 45}
{"reaction": "C=CC=C(N)C=O + hydrogen peroxide (OO) → C=CC=C(N)C(=O)O + water (O)", "type": "oxidation of the C(=O)-H group with hydrogen peroxide", "heat_of_reaction_kj_per_mol": -353, "gibbs_energy_of_reaction_kj_per_mol": -348}
{"reaction": "C#CN1CC(C)CC1=O + chlorine (ClCl) → C#CN1CC(C)(Cl)CC1=O + hydrogen chloride (Cl)", "type": "chlorination of a saturated carbon", "heat_of_reaction_kj_per_mol": -128, "gibbs_energy_of_reaction_kj_per_mol": -125}
{"reaction": "[N-]=[N+]=NCC[SiH3] + methane (C) → CCN=[N+]=[N-] + C[SiH3]", "type": "exchange of groups with methane", "heat_of_reaction_kj_per_mol": -1, "gibbs_energy_of_reaction_kj_per_mol": -5}
{"reaction": "N#Cc1cnc(N)nc1 + water (O) → NC(=O)c1cnc(N)nc1", "type": "addition of water to the C≡N bond", "heat_of_reaction_kj_per_mol": -75, "gibbs_energy_of_reaction_kj_per_mol": -29}
{"reaction": "CB(C)CS(C)=O + chlorine (ClCl) → CB(CCl)CS(C)=O + hydrogen chloride (Cl)", "type": "chlorination of a saturated carbon", "heat_of_reaction_kj_per_mol": -111, "gibbs_energy_of_reaction_kj_per_mol": -108}
{"reaction": "COn1ccc(=O)cc1 + chlorine (ClCl) → O=c1ccn(OCCl)cc1 + hydrogen chloride (Cl)", "type": "chlorination of a saturated carbon", "heat_of_reaction_kj_per_mol": -121, "gibbs_energy_of_reaction_kj_per_mol": -118}
{"reaction": "NCC1CCC1C(=O)O + hydrogen ([H][H]) → CCC(CCN)C(=O)O", "type": "opening of the four-membered ring with hydrogen", "heat_of_reaction_kj_per_mol": -124, "gibbs_energy_of_reaction_kj_per_mol": -93}
{"reaction": "CSC1CCC(F)SC1 + hydrogen peroxide (OO) → CS(=O)C1CCC(F)SC1 + water (O)", "type": "oxidation of the sulfur atom with hydrogen peroxide", "heat_of_reaction_kj_per_mol": -215, "gibbs_energy_of_reaction_kj_per_mol": -208}
{"reaction": "CC(=O)Oc1ccoc1 + nitric acid (O[N+](=O)[O-]) → CC(=O)Oc1cocc1[N+](=O)[O-] + water (O)", "type": "nitration of the aromatic ring with nitric acid", "heat_of_reaction_kj_per_mol": -101, "gibbs_energy_of_reaction_kj_per_mol": -94}
{"reaction": "O=C(S)CC(F)(F)F + chlorine (ClCl) → O=C(S)C(Cl)C(F)(F)F + hydrogen chloride (Cl)", "type": "chlorination of a saturated carbon", "heat_of_reaction_kj_per_mol": -92, "gibbs_energy_of_reaction_kj_per_mol": -89}